Conformers, calculated (gas phase, atoms numbered as in the SMILES, hydrogens last, ±0.1 kcal/mol)

N=C(CB(O)O)OCc1ccc(F)cc1:

conformer: shape | energy above the lowest (kcal/mol)
1: N1-C2-C3-B4 118°; C2-C3-B4-O5 31°; C3-B4-O5-H19 -1°; C3-B4-O6-H20 -178°; N1-C2-O7-C8 -3° | 0.00
2: N1-C2-C3-B4 123°; C2-C3-B4-O5 -147°; C3-B4-O5-H19 -177°; C3-B4-O6-H20 -1°; N1-C2-O7-C8 -1° | 0.20
3: N1-C2-C3-B4 122°; C2-C3-B4-O5 31°; C3-B4-O5-H19 -1°; C3-B4-O6-H20 -177°; N1-C2-O7-C8 5° | 0.40

N=C(CBr)OCC(F)F:

1: N1-C2-C3-Br4 -2°; N1-C2-O5-C6 2°; C2-O5-C6-C7 -80°; O5-C6-C7-F8 -61° | 0.00
2: N1-C2-C3-Br4 3°; N1-C2-O5-C6 1°; C2-O5-C6-C7 179°; O5-C6-C7-F8 175° | 0.47
3: N1-C2-C3-Br4 0°; N1-C2-O5-C6 0°; C2-O5-C6-C7 -180°; O5-C6-C7-F8 -59° | 1.25